Electron affinities of radicals, computed (isolated molecules, 298.15 K, ±0.5 kcal/mol):

radical	anion	electron affinity (kcal/mol)
C=CC1CCCC([NH])C1	C=CC1CCCC([NH-])C1	21.4
C=CC1CCC[C](C(N)=O)C1	C=CC1CCC[C-](C(N)=O)C1	32.7
C=CC1CCC[C](C(=O)OC)C1	C=CC1CCC[C-](C(=O)OC)C1	35.1
C=CC1CCC[C](C(C)=O)C1	C=CC1CCC[C-](C(C)=O)C1	36.3
[CH2]C(=O)C1CCCC(C=C)C1	C=CC1CCCC(C([CH2-])=O)C1	46.2
C=CC1CCCC(C([NH])=O)C1	C=CC1CCCC(C([NH-])=O)C1	68.5